Conformers (computed, isolated molecules, atoms numbered as in the SMILES, hydrogens last, ±0.1 kcal/mol)

CC(C)(C)CNCC#N

conformer: shape | energy above the lowest (kcal/mol)
- 1: C1-C2-C5-N6 -60°; C2-C5-N6-C7 -175°; C5-N6-C7-C8 -59° | 0.00
- 2: C1-C2-C5-N6 -62°; C2-C5-N6-C7 174°; C5-N6-C7-C8 -72° | 1.49
- 3: C1-C2-C5-N6 -62°; C2-C5-N6-C7 176°; C5-N6-C7-C8 176° | 1.68
- 4: C1-C2-C5-N6 -63°; C2-C5-N6-C7 -106°; C5-N6-C7-C8 -180° | 2.89

OCCc1nnc2ncccc2c1CO[C@]12CCC[C@H]1OC2

- 1: H23-O1-C2-C3 -68°; O1-C2-C3-C4 69°; C2-C3-C4-N5 -13°; C12-C13-C14-O15 59°; C13-C14-O15-C16 79°; hydrogen bond O1-H···N5 2.10 Å | 0.00
- 2: H23-O1-C2-C3 70°; O1-C2-C3-C4 -66°; C2-C3-C4-N5 6°; C12-C13-C14-O15 63°; C13-C14-O15-C16 179°; hydrogen bond O1-H···N5 2.12 Å | 0.56
- 3: H23-O1-C2-C3 68°; O1-C2-C3-C4 -68°; C2-C3-C4-N5 12°; C12-C13-C14-O15 -77°; C13-C14-O15-C16 -163°; hydrogen bond O1-H···N5 2.10 Å | 0.86
- 4: H23-O1-C2-C3 -67°; O1-C2-C3-C4 68°; C2-C3-C4-N5 -14°; C12-C13-C14-O15 -117°; C13-C14-O15-C16 72°; hydrogen bond O1-H···N5 2.10 Å | 1.20
- 5: H23-O1-C2-C3 69°; O1-C2-C3-C4 -66°; C2-C3-C4-N5 6°; C12-C13-C14-O15 64°; C13-C14-O15-C16 166°; hydrogen bond O1-H···N5 2.11 Å | 1.35

CC(=O)NCC=C=Cc1ccco1

- 1: C1-C2-N4-C5 -170°; C2-N4-C5-C6 97°; N4-C5-C6-C7 -7°; C7-C8-C9-C10 177° | 0.00
- 2: C1-C2-N4-C5 172°; C2-N4-C5-C6 -80°; N4-C5-C6-C7 -117°; C7-C8-C9-C10 178° | 0.22
- 3: C1-C2-N4-C5 176°; C2-N4-C5-C6 -78°; N4-C5-C6-C7 -118°; C7-C8-C9-C10 -1° | 0.90
- 4: C1-C2-N4-C5 176°; C2-N4-C5-C6 -78°; N4-C5-C6-C7 -116°; C7-C8-C9-C10 5° | 0.93